# Bonds broken and formed, computed (gas phase, 298.15 K, bond dissociation enthalpies in kJ/mol, from a machine-learned potential, ±2 kJ/mol)

CC(=O)NCCCC(N)=O + OO → CC(=O)NCO + NC(=O)CCO: ΔH -218.5 kJ/mol
  broken: C-C in CC(=O)NCCCC(N)=O 367.7, O-O in OO 209.5
  formed: C-O in CC(=O)NCO 389.3, C-O in NC(=O)CCO 406.4

CC(=O)NCCCF + OO → O + CC(=O)NCC(O)CF: ΔH -279.6 kJ/mol
  broken: H-C in CC(=O)NCCCF 423.6, O-O in OO 209.5
  formed: H-O in O 496.4, C-O in CC(=O)NCC(O)CF 416.3